## Reaction enthalpies from bond strengths (calculated, gas phase, 298.15 K, bond dissociation enthalpies in kJ/mol, ±2 kJ/mol)

C=CC(=O)C(=O)S + chlorine, ClCl → C=CC(=O)Cl + O=C(S)Cl
Broken: C-C in C=CC(=O)C(=O)S 296.2, Cl-Cl in chlorine, ClCl 242.0
Formed: C-Cl in C=CC(=O)Cl 349.8, C-Cl in O=C(S)Cl 320.8
ΔH = 538.2 - 670.6 = -132.4 kJ/mol

C=CC(=O)C(N)=O + ammonia, N → C=CN + NC(=O)C=O
Broken: C-C in C=CC(=O)C(N)=O 419.4, N-H in ammonia, N 448.6
Formed: C-N in C=CN 427.3, C-H in NC(=O)C=O 389.5
ΔH = 868.0 - 816.8 = 51.2 kJ/mol